**Calculated heats of reaction (gas phase, 298.15 K, ±0.7 kcal/mol)**

reaction                                                                   type                                             reaction enthalpy (kcal/mol)
Nc1ccc(C(O)COC(F)(F)F)cc1 + ClCl = Nc1ccc(C(O)(Cl)COC(F)(F)F)cc1 + Cl      chlorination of a saturated carbon               -32.0
Nc1ccc(C(O)Cc2cccs2)cc1 = Nc1ccc(C(=O)Cc2cccs2)cc1 + [H][H]                loss of hydrogen from the alcohol                12.7
O=C(O)C(O)CS = OCCS + O=C=O                                                loss of carbon dioxide                           -5.4
O=C(O)C(O)Cc1ccco1 + O[N+](=O)[O-] = O=C(O)C(O)Cc1cc([N+](=O)[O-])co1 + O  nitration of the aromatic ring with nitric acid  -26.6
O=C(O)CC(O)CS + ClCl = O=C(O)CC(O)C(S)Cl + Cl                              chlorination of a saturated carbon               -26.4
O=C(O)CC(O)O = O=C(O)C=CO + O                                              loss of water                                    7.2
O=C(O)CC(O)c1ccncc1 + ClCl = O=C(O)CC(O)c1ccnc(Cl)c1 + Cl                  chlorination of the aromatic ring                -30.8
O=C(O)CCC(O)CO + CN = CNC(=O)CCC(O)CO + O                                  condensation of the acid with methylamine        -6.4